Bond lengths and angles, computed (gas phase, atoms numbered as in the SMILES, hydrogens last):

**CC(C)CSSCS(C)(=O)=O**

| bond | length (Å) |
| --- | --- |
| C1-C2 | 1.525 |
| C2-C3 | 1.522 |
| C2-C4 | 1.522 |
| C4-S5 | 1.819 |
| S5-S6 | 2.029 |
| S6-C7 | 1.807 |
| C7-S8 | 1.787 |
| S8-C9 | 1.765 |
| S8=O10 | 1.433 |
| S8=O11 | 1.434 |

| angle | value (degrees) |
| --- | --- |
| C1-C2-C3 | 111.3 |
| C1-C2-C4 | 108.7 |
| C3-C2-C4 | 112.2 |
| C2-C4-S5 | 115.8 |
| C4-S5-S6 | 105.4 |
| S5-S6-C7 | 104.5 |
| S6-C7-S8 | 115.0 |
| C7-S8-C9 | 103.5 |
| C7-S8-O10 | 106.6 |
| C7-S8-O11 | 109.0 |
| C9-S8-O10 | 108.6 |
| C9-S8-O11 | 107.9 |
| O10-S8-O11 | 120.0 |

**CC(=O)COC(=N)Cc1ccc(N)cc1**

| bond | length (Å) |
| --- | --- |
| C1-C2 | 1.503 |
| C2=O3 | 1.207 |
| C2-C4 | 1.521 |
| C4-O5 | 1.411 |
| O5-C6 | 1.353 |
| C6=N7 | 1.266 |
| C6-C8 | 1.508 |
| C8-C9 | 1.500 |
| C9:C10 | 1.395 |
| C10:C11 | 1.388 |
| C11:C12 | 1.397 |
| C12-N13 | 1.397 |
| C12:C14 | 1.395 |
| C14:C15 | 1.389 |
| C15:C9 | 1.393 |

| angle | value (degrees) |
| --- | --- |
| C1-C2-O3 | 123.3 |
| C1-C2-C4 | 114.9 |
| O3-C2-C4 | 121.7 |
| C2-C4-O5 | 112.2 |
| C4-O5-C6 | 114.3 |
| O5-C6-N7 | 120.9 |
| O5-C6-C8 | 109.8 |
| N7-C6-C8 | 129.3 |
| C6-C8-C9 | 113.7 |
| C8-C9-C10 | 120.8 |
| C8-C9-C15 | 121.3 |
| C10-C9-C15 | 117.9 |
| C9-C10-C11 | 121.3 |
| C10-C11-C12 | 120.4 |

**C=CO[C@H](/C=C\Cl)COC**

| bond | length (Å) |
| --- | --- |
| C1=C2 | 1.334 |
| C2-O3 | 1.353 |
| O3-C4 | 1.425 |
| C4-C5 | 1.494 |
| C5=C6 | 1.327 |
| C6-Cl7 | 1.731 |
| C4-C8 | 1.519 |
| C8-O9 | 1.406 |
| O9-C10 | 1.408 |

| angle | value (degrees) |
| --- | --- |
| C1-C2-O3 | 128.9 |
| C2-O3-C4 | 117.2 |
| O3-C4-C5 | 106.0 |
| O3-C4-C8 | 111.2 |
| C5-C4-C8 | 111.3 |
| C4-C5-C6 | 125.4 |
| C5-C6-Cl7 | 123.4 |
| C4-C8-O9 | 108.7 |
| C8-O9-C10 | 111.5 |

**O=C(CO[C@]1(F)CCS[C@H](S(=O)(=O)[C@H](Cl)Br)C1)Nc1ncsn1**

| bond | length (Å) |
| --- | --- |
| O1=C2 | 1.209 |
| C2-C3 | 1.522 |
| C3-O4 | 1.410 |
| O4-C5 | 1.379 |
| C5-F6 | 1.406 |
| C5-C7 | 1.514 |
| C7-C8 | 1.520 |
| C8-S9 | 1.810 |
| S9-C10 | 1.808 |
| C10-S11 | 1.789 |
| S11=O12 | 1.428 |
| S11=O13 | 1.429 |
| S11-C14 | 1.823 |
| C14-Cl15 | 1.749 |
| C14-Br16 | 1.921 |
| C10-C17 | 1.526 |
| C2-N18 | 1.385 |
| N18-C19 | 1.379 |
| C19:N20 | 1.364 |
| N20:C21 | 1.309 |
| C21:S22 | 1.698 |
| S22:N23 | 1.643 |
| C17-C5 | 1.523 |
| N23:C19 | 1.316 |

| angle | value (degrees) |
| --- | --- |
| O1-C2-C3 | 122.5 |
| O1-C2-N18 | 119.0 |
| C3-C2-N18 | 118.6 |
| C2-C3-O4 | 110.3 |
| C3-O4-C5 | 117.2 |
| O4-C5-F6 | 108.1 |
| O4-C5-C7 | 106.2 |
| O4-C5-C17 | 114.3 |
| F6-C5-C7 | 107.5 |
| F6-C5-C17 | 106.1 |
| C7-C5-C17 | 114.4 |
| C5-C7-C8 | 112.9 |
| C7-C8-S9 | 111.8 |
| C8-S9-C10 | 95.0 |

**O=C(CO[C@]1(F)CCS[C@H](S(=O)(=O)[C@@H](Cl)Br)C1)Nc1ncsn1**

| bond | length (Å) |
| --- | --- |
| O1=C2 | 1.207 |
| C2-C3 | 1.519 |
| C3-O4 | 1.427 |
| O4-C5 | 1.386 |
| C5-F6 | 1.390 |
| C5-C7 | 1.516 |
| C7-C8 | 1.520 |
| C8-S9 | 1.811 |
| S9-C10 | 1.795 |
| C10-S11 | 1.810 |
| S11=O12 | 1.430 |
| S11=O13 | 1.432 |
| S11-C14 | 1.822 |
| C14-Cl15 | 1.754 |
| C14-Br16 | 1.915 |
| C10-C17 | 1.531 |
| C2-N18 | 1.370 |
| N18-C19 | 1.381 |
| C19:N20 | 1.374 |
| N20:C21 | 1.305 |
| C21:S22 | 1.702 |
| S22:N23 | 1.646 |
| C17-C5 | 1.523 |
| N23:C19 | 1.311 |

| angle | value (degrees) |
| --- | --- |
| O1-C2-C3 | 119.9 |
| O1-C2-N18 | 125.8 |
| C3-C2-N18 | 114.3 |
| C2-C3-O4 | 110.1 |
| C3-O4-C5 | 116.8 |
| O4-C5-F6 | 108.7 |
| O4-C5-C7 | 107.4 |
| O4-C5-C17 | 114.0 |
| F6-C5-C7 | 107.1 |
| F6-C5-C17 | 105.6 |
| C7-C5-C17 | 113.6 |
| C5-C7-C8 | 113.1 |
| C7-C8-S9 | 111.8 |
| C8-S9-C10 | 99.0 |

**Fc1ccc(/C=C/[C@H]2CO2)cc1**

| bond | length (Å) |
| --- | --- |
| F1-C2 | 1.342 |
| C2:C3 | 1.381 |
| C3:C4 | 1.390 |
| C4:C5 | 1.397 |
| C5-C6 | 1.465 |
| C6=C7 | 1.338 |
| C7-C8 | 1.469 |
| C8-C9 | 1.465 |
| C9-O10 | 1.426 |
| C5:C11 | 1.400 |
| C11:C12 | 1.386 |
| C12:C2 | 1.385 |
| O10-C8 | 1.437 |

| angle | value (degrees) |
| --- | --- |
| F1-C2-C3 | 119.1 |
| F1-C2-C12 | 118.8 |
| C3-C2-C12 | 122.1 |
| C2-C3-C4 | 118.3 |
| C3-C4-C5 | 121.5 |
| C4-C5-C6 | 118.9 |
| C4-C5-C11 | 118.2 |
| C6-C5-C11 | 122.9 |
| C5-C6-C7 | 126.8 |
| C6-C7-C8 | 122.4 |
| C7-C8-C9 | 121.3 |
| C7-C8-O10 | 115.9 |
| C9-C8-O10 | 58.8 |
| C8-C9-O10 | 59.6 |